Computed acidities (isolated molecules, 298.15 K, ±2 kJ/mol)

COCNC(=O)NCS(C)(=O)=O:

| ion formed | atom | deprotonation enthalpy (kJ/mol) |
| --- | --- | --- |
| COCNC(=O)[N-]CS(C)(=O)=O | N | 1420 |
| COC[N-]C(=O)NCS(C)(=O)=O | N | 1439 |
| COCNC(=O)N[CH-]S(C)(=O)=O | C | 1478 |
| [CH2-]S(=O)(=O)CNC(=O)NCOC | C | 1498 |

CC(=O)NCOC(=O)NCC(C)(C)C:

| ion formed | atom | deprotonation enthalpy (kJ/mol) |
| --- | --- | --- |
| CC(=O)NCOC(=O)[N-]CC(C)(C)C | N | 1468 |
| CC(=O)[N-]COC(=O)NCC(C)(C)C | N | 1492 |
| [CH2-]C(=O)NCOC(=O)NCC(C)(C)C | C | 1545 |

C#CCC(=O)C=CC(O)CC#N:

| ion formed | atom | deprotonation enthalpy (kJ/mol) |
| --- | --- | --- |
| C#C[CH-]C(=O)C=CC(O)CC#N | C | 1375 |
| C#CCC(=O)C=CC([O-])CC#N | O | 1457 |
| C#CCC(=O)C=CC(O)[CH-]C#N | C | 1479 |
| [C-]#CCC(=O)C=CC(O)CC#N | C | 1526 |

CC(=O)CP(C)c1cc(O)nc(NC(=O)NC2CCCCCC2)n1:

| ion formed | atom | deprotonation enthalpy (kJ/mol) |
| --- | --- | --- |
| CC(=O)CP(C)c1cc([O-])nc(NC(=O)NC2CCCCCC2)n1 | O | 1352 |
| CC(=O)[CH-]P(C)c1cc(O)nc(NC(=O)NC2CCCCCC2)n1 | C | 1439 |
| CC(=O)CP(C)c1cc(O)nc([N-]C(=O)NC2CCCCCC2)n1 | N | 1443 |
| [CH2-]C(=O)CP(C)c1cc(O)nc(NC(=O)NC2CCCCCC2)n1 | C | 1465 |
| CC(=O)CP(C)c1cc(O)nc(NC(=O)[N-]C2CCCCCC2)n1 | N | 1480 |

CC(=O)C1CC(CO)CO1:

| ion formed | atom | deprotonation enthalpy (kJ/mol) |
| --- | --- | --- |
| [CH2-]C(=O)C1CC(CO)CO1 | C | 1500 |
| CC(=O)C1CC(C[O-])CO1 | O | 1511 |
| CC(=O)[C-]1CC(CO)CO1 | C | 1523 |

CC(=O)C(C)(C)CS(C)(=O)=O:

| ion formed | atom | deprotonation enthalpy (kJ/mol) |
| --- | --- | --- |
| [CH2-]C(=O)C(C)(C)CS(C)(=O)=O | C | 1472 |
| CC(=O)C(C)(C)[CH-]S(C)(=O)=O | C | 1508 |
| [CH2-]S(=O)(=O)CC(C)(C)C(C)=O | C | 1521 |

CCNS(=O)(=O)c1cccc(C(=O)O)c1:

| ion formed | atom | deprotonation enthalpy (kJ/mol) |
| --- | --- | --- |
| CCNS(=O)(=O)c1cccc(C(=O)[O-])c1 | O | 1383 |
| CC[N-]S(=O)(=O)c1cccc(C(=O)O)c1 | N | 1419 |